Car cut from silicon, H36Si24, heated, 1.5 ps at each temperature, calculated

temperature (K),bonds left from before heating,pieces,outcome
300,100%,1,holds its shape
700,100%,1,holds its shape
1100,100%,1,bends but holds
1600,100%,1,holds its shape
2200,100%,1,bends but holds

Relaxed (Å):
Si -8.60 -2.77 0.38
Si -7.84 2.89 -0.40
Si -7.42 4.54 -2.05
Si -7.28 -4.32 -0.76
Si -7.28 -1.42 1.76
Si -6.74 0.98 -1.23
Si -5.95 3.58 -3.60
Si -6.85 3.78 1.54
Si -6.04 6.14 -1.05
Si -5.71 -3.21 -2.08
Si -5.72 -0.34 0.39
Si -4.91 2.02 -2.21
Si -5.77 2.30 2.97
Si -5.01 4.81 0.55
Si -4.37 -1.91 -0.68
Si -4.36 1.26 1.42
Si -3.92 2.89 -0.26
Si -2.52 0.23 2.41
Si -1.27 1.74 3.67
Si 0.64 0.69 4.50
Si -0.60 3.49 2.28
Si 1.84 -0.20 2.71
Si 0.49 2.56 0.45
Si 2.42 1.50 1.21
H -9.27 -1.89 -0.61
H -9.64 -3.46 1.17
H -9.29 2.65 -0.22
H -8.65 5.10 -2.66
H -8.13 -5.21 -1.58
H -6.56 -5.15 0.24
H -8.13 -0.41 2.44
H -6.60 -2.24 2.79
H -7.62 0.26 -2.18
H -6.64 2.85 -4.69
H -5.05 4.59 -4.19
H -7.79 4.74 2.18
H -6.79 7.22 -0.37
H -5.12 6.75 -2.04
H -4.91 -4.18 -2.87
H -6.41 -2.31 -3.02
H -3.97 1.09 -2.88
H -5.02 3.09 3.98
H -6.62 1.32 3.67
H -4.13 5.51 1.51
H -3.72 -2.77 0.33
H -3.31 -1.20 -1.44
H -2.47 3.12 -0.46
H -1.66 -0.36 1.36
H -3.01 -0.87 3.27
H -2.12 2.25 4.78
H 1.48 1.66 5.22
H 0.25 -0.39 5.44
H 0.34 4.37 3.01
H -1.78 4.30 1.88
H 1.00 -1.19 2.01
H 3.06 -0.89 3.19
H -0.39 1.55 -0.19
H 0.81 3.60 -0.56
H 3.26 2.49 1.92
H 3.20 0.95 0.08

---

Chain link cut from diamond, C60H84, heated, 1.5 ps at each temperature

temperature (K),bonds left from before heating,pieces,outcome
300,100%,1,holds its shape
700,100%,1,holds its shape
1100,100%,1,holds its shape
1600,100%,1,holds its shape
2200,99%,1,holds its shape

---

Gate cut from zinc sulfide, Zn14S14, heated, 1.5 ps at each temperature

temperature (K): 300, 700, 1100, 1600, 2200
bonds left from before heating: 100%, 100%, 97%, 82%, 52%
pieces: 1, 1, 1, 1, 2
outcome: bends but holds, bends but holds, folds up, rearranges, loses its order and sheds a piece

Pieces at the end of 2200 K: Zn9S9 and Zn5S5

Relaxed (Å):
S -9.55 -4.02 5.94
Zn -9.46 -2.80 7.74
Zn -7.30 -3.39 5.37
S -6.80 -1.30 5.07
S -6.25 -5.42 5.90
S -8.93 -2.22 9.73
Zn -4.87 -1.19 6.04
Zn -8.10 -5.30 7.26
Zn -5.00 -4.55 7.52
Zn -7.44 -3.81 9.55
S -3.57 -2.76 7.24
S -5.30 -4.41 9.79
Zn -4.37 -2.34 9.49
S -4.20 -0.37 10.43
Zn -3.73 0.35 8.49
S -3.32 0.56 6.36
Zn -1.88 -1.23 6.52
S 0.20 -1.71 6.18
Zn 0.71 0.31 5.72
S 1.18 2.35 5.26
Zn 3.16 2.33 6.07
S 5.13 2.40 6.89
Zn 6.05 1.28 5.33
S 6.96 0.17 3.75
Zn 8.75 -0.33 4.80
S 10.52 -0.88 5.86
Zn 11.90 -0.08 4.44
S 13.33 0.69 3.05

---

Ring cut from potassium bromide, K27Br27

Root-mean-square spreads of the atoms along three axes (Å): as cut 7.5 × 7.1 × 1.4, relaxed 4.8 × 3.9 × 2.6

Energy released: 21.3 eV, ±2%

As cut (Å):
K -9.61 -3.24 0.00
Br -9.58 -3.18 3.14
Br -9.59 0.01 -0.02
K -9.62 -0.00 3.19
K -9.61 3.21 0.02
Br -6.39 -9.60 0.03
K -6.39 -6.42 0.02
Br -6.41 -6.41 3.21
Br -6.43 -3.16 0.04
K -6.41 -3.20 3.19
K -6.42 0.03 -0.02
Br -6.38 3.20 0.02
K -6.38 6.37 0.01
Br -6.39 6.39 3.20
Br -6.41 9.62 0.00
K -6.41 9.61 3.21
K -3.21 -9.59 0.02
Br -3.22 -6.41 0.00
K -3.19 -6.40 3.18
K -3.19 9.56 0.01
Br -3.21 9.62 3.17
Br -3.21 12.82 -0.01
Br -0.01 -9.57 -0.03
K 0.03 -9.59 3.21
K -0.00 -6.36 -0.01
Br 0.03 9.55 -0.00
K -0.02 12.74 -0.03
K 3.23 -9.59 -0.01
Br 3.20 -9.57 3.24
Br 3.19 -6.39 0.01
K 3.21 9.59 0.03
Br 3.22 12.75 -0.00
Br 6.39 -9.60 0.01
K 6.36 -6.41 0.05
Br 6.41 -6.37 3.22
Br 6.38 -3.24 -0.03
K 6.40 6.38 0.02
Br 6.39 9.60 -0.02
K 6.40 9.61 3.20
K 6.39 12.77 -0.01
Br 9.59 -6.38 0.00
K 9.64 -6.39 3.18
K 9.62 -3.19 -0.04
Br 9.58 -3.17 3.24
Br 9.59 0.01 -0.02
K 9.59 3.18 -0.02
Br 9.62 3.17 3.19
Br 9.56 6.39 0.00
K 9.60 6.39 3.19
K 9.60 9.60 0.01
Br 12.80 -3.18 -0.01
K 12.83 -0.02 -0.03
Br 12.78 3.21 0.01
K 12.77 6.40 -0.04

Relaxed (Å):
K -3.08 -0.75 6.95
Br -0.61 -2.53 6.39
Br -1.78 1.25 4.89
K 1.16 -0.25 5.30
K -1.19 2.19 1.94
Br -6.04 -5.60 -0.17
K -5.68 -4.20 2.62
Br -4.06 -6.77 3.56
Br -4.48 -2.80 5.18
K -2.08 -5.06 5.14
K -2.04 -1.68 3.40
Br 0.71 -0.30 2.11
K 2.55 0.38 -0.66
Br 0.76 4.73 2.68
Br -0.45 1.52 -1.14
K 1.10 4.37 -0.52
K -4.60 -3.51 -1.79
Br -3.89 -1.84 0.80
K -3.06 -6.24 0.71
K -0.50 3.12 -3.90
Br 2.45 4.24 -3.42
Br -1.59 5.54 -1.88
Br -1.72 -4.78 -1.79
K 1.09 -5.48 -0.37
K -0.93 -1.92 -0.39
Br -1.02 5.30 -6.07
K -3.02 6.92 -4.45
K 2.32 -2.98 2.25
Br -0.63 -4.38 2.15
Br 2.00 -2.64 -1.34
K 0.85 6.95 -4.08
Br -1.29 9.36 -3.65
Br 3.95 -5.38 1.12
K 5.09 -3.64 -1.26
Br 3.89 -1.70 4.66
Br 5.71 -0.35 -1.65
K 4.55 5.55 -1.56
Br 2.11 7.53 -1.01
K -0.05 7.17 4.31
K -0.94 8.39 -0.79
Br 7.93 -3.80 0.04
K 6.32 -3.61 2.74
K 8.37 -0.75 0.33
Br 4.92 -1.16 0.91
Br 9.68 2.11 0.82
K 5.29 0.74 3.37
Br 4.15 3.05 0.50
Br 5.75 6.79 1.13
K 4.01 4.88 3.05
K 3.48 8.87 1.41
Br 7.98 -0.92 3.55
K 9.42 1.76 3.89
Br 6.66 3.47 4.11
K 7.24 3.94 1.01